Geometry of COCC(=O)/C=C\CN(C)C, C8H15NO2, computed (isolated molecules, Å, at the energy minimum)

Rotational constants (GHz): 2.174, 0.485, 0.443

26
COCC(=O)/C=C\CN(C)C C8H15NO2
H -0.5939 2.3300 -3.3455
H -2.2284 -1.7082 2.5201
C 1.3979 -0.1147 -0.7470
H 2.2651 0.4830 -0.9917
H -0.0811 2.0856 -1.6601
C 0.5559 -0.5448 -1.8792
H -0.1323 1.2751 2.0705
H -0.8537 -2.7074 3.0359
C 0.2624 2.3446 -2.6659
C 0.7987 0.1428 -3.2180
H -1.0135 0.8618 3.5432
H 1.5657 -0.4269 -3.7452
H 0.2011 -2.2220 1.0524
H -1.7955 0.6681 1.9587
H 0.6926 3.3412 -2.6488
O 1.2721 1.4619 -3.1130
C -0.8442 0.5760 2.5066
C -0.0445 -1.1574 1.0736
N -0.3150 -0.7760 2.4534
C 1.1224 -0.3906 0.5364
O -0.2766 -1.4297 -1.8015
H -0.9251 -1.0359 0.4279
H -0.1294 0.0870 -3.7940
C -1.2633 -1.6990 3.0500
H 1.8076 -0.0305 1.2966
H -1.4450 -1.4141 4.0849